## Computed geometry and vibrations (isolated molecules, Å, at the energy minimum)

### C=CC/C=C/C=C\CCl, C8H11Cl

20
C=CC/C=C/C=C\CCl
C 1.605 0.793 1.563
C -1.920 0.562 -2.005
C 1.537 -1.571 2.379
Cl -1.476 -1.564 -3.621
H 1.074 -1.268 3.309
H 2.304 -1.016 0.517
H -1.052 2.293 -1.243
C 1.847 -0.679 1.441
C 0.637 1.344 0.556
H -3.148 -1.188 -2.030
H 0.586 2.426 0.483
H -2.528 1.137 -2.691
H -1.567 -1.435 -1.276
H 1.249 1.025 2.570
H 2.554 1.325 1.450
C -0.158 0.610 -0.234
H 1.741 -2.624 2.244
H -0.114 -0.470 -0.161
C -2.098 -0.911 -2.062
C -1.072 1.211 -1.190

Frequencies (harmonic, cm-1): 24, 42, 69, 123, 147, 185, 247, 280, 342, 405, 473, 516, 585, 692, 708, 783, 835, 898, 932, 933, 941, 975, 1012, 1017, 1026, 1047, 1134, 1138, 1201, 1251, 1266, 1280, 1299, 1321, 1341, 1360, 1443, 1458, 1480, 1501, 1659, 1696, 1709, 3017, 3052, 3101, 3140, 3142, 3150, 3152, 3165, 3177, 3186, 3236
Zero-point energy: 104.8 kcal/mol
Entropy at 298.15 K (vibrations below 60 cm^-1 counted as 60): 428.3 J/(mol K)
Rotational constants (GHz): 2.230, 0.520, 0.448

### C=CC/C=C\C=C\CCl, C8H11Cl

20
C=CC/C=C\C=C\CCl
C 1.668 -0.293 -1.156
H 2.497 -0.970 -1.379
C -3.212 -0.998 1.074
H 0.654 0.002 2.173
H 1.925 3.060 -2.122
H -3.266 -1.099 -0.006
H -0.978 -0.705 -0.378
Cl -3.742 -2.571 1.770
C -0.805 -0.540 0.679
C 1.774 2.206 -1.478
H 1.546 2.396 -0.438
H -1.694 -0.511 2.587
H 2.089 0.822 -3.008
C 0.535 -0.186 1.112
H 0.771 -0.803 -1.514
C 1.864 0.967 -1.957
H -3.946 -0.272 1.409
C 1.613 -0.071 0.322
H 2.547 0.225 0.785
C -1.839 -0.659 1.523

Frequencies (harmonic, cm-1): 17, 37, 85, 114, 156, 178, 228, 286, 359, 418, 475, 537, 591, 622, 721, 770, 857, 898, 919, 939, 954, 973, 1007, 1014, 1027, 1090, 1106, 1139, 1187, 1232, 1272, 1285, 1320, 1327, 1333, 1349, 1444, 1455, 1487, 1492, 1663, 1690, 1711, 3030, 3073, 3090, 3146, 3147, 3150, 3157, 3161, 3167, 3171, 3242
Zero-point energy: 104.8 kcal/mol
Entropy at 298.15 K (vibrations below 60 cm^-1 counted as 60): 426.4 J/(mol K)
Rotational constants (GHz): 3.855, 0.399, 0.394